# Conformers, calculated (isolated molecules, atoms numbered as in the SMILES, hydrogens last, ±0.1 kcal/mol)

## COC(=O)[C@]1([C@@H](O)S)CCC[C@H](O)[C@H]1NC(=O)CO

conformer: shape, relative energy (kcal/mol)
- 1: C1-O2-C3-O4 -1°; O2-C3-C5-C6 -171°; C3-C5-C6-O7 -66°; C5-C6-O7-H24 67°; C5-C6-S8-H25 143°; C3 on C5 equatorial; C6 on C5 axial; O13 on C12 equatorial; N15 on C14 equatorial; hydrogen bond O7-H···O4 2.11 Å; hydrogen bond O13-H···O17 2.12 Å; hydrogen bond O19-H···O17 1.99 Å, 0.00
- 2: C1-O2-C3-O4 -2°; O2-C3-C5-C6 171°; C3-C5-C6-O7 -67°; C5-C6-O7-H24 165°; C5-C6-S8-H25 -59°; C3 on C5 equatorial; C6 on C5 axial; O13 on C12 equatorial; N15 on C14 equatorial; hydrogen bond O13-H···O17 2.12 Å; hydrogen bond O19-H···O17 2.00 Å, 1.47
- 3: C1-O2-C3-O4 -1°; O2-C3-C5-C6 -28°; C3-C5-C6-O7 -57°; C5-C6-O7-H24 174°; C5-C6-S8-H25 -63°; C3 on C5 equatorial; C6 on C5 axial; O13 on C12 equatorial; N15 on C14 equatorial; hydrogen bond O13-H···O17 2.12 Å; hydrogen bond O19-H···O17 2.00 Å, 3.67
- 4: C1-O2-C3-O4 -4°; O2-C3-C5-C6 -31°; C3-C5-C6-O7 177°; C5-C6-O7-H24 -93°; C5-C6-S8-H25 -84°; C3 on C5 equatorial; C6 on C5 axial; O13 on C12 equatorial; N15 on C14 equatorial; hydrogen bond O7-H···O17 1.81 Å; hydrogen bond N15-H···O19 2.12 Å, 3.88
- 5: C1-O2-C3-O4 5°; O2-C3-C5-C6 -44°; C3-C5-C6-O7 171°; C5-C6-O7-H24 166°; C5-C6-S8-H25 -59°; hydrogen bond O19-H···O17 1.98 Å, 4.86

## Cl[P@H]C[C@H]1CO1

- 1: Cl1-P2-C3-C4 -57°; P2-C3-C4-C5 -141°, 0.00
- 2: Cl1-P2-C3-C4 -54°; P2-C3-C4-C5 97°, 0.10
- 3: Cl1-P2-C3-C4 74°; P2-C3-C4-C5 85°, 1.02
- 4: Cl1-P2-C3-C4 -173°; P2-C3-C4-C5 90°, 1.65
- 5: Cl1-P2-C3-C4 -164°; P2-C3-C4-C5 -138°, 1.69

## Cl[P@H]C[C@@H]1CO1

- 1: Cl1-P2-C3-C4 -53°; P2-C3-C4-C5 -90°, 0.00
- 2: Cl1-P2-C3-C4 77°; P2-C3-C4-C5 -97°, 0.16
- 3: Cl1-P2-C3-C4 -171°; P2-C3-C4-C5 141°, 0.58
- 4: Cl1-P2-C3-C4 76°; P2-C3-C4-C5 141°, 0.66
- 5: Cl1-P2-C3-C4 -49°; P2-C3-C4-C5 159°, 1.49

## C#CN(O)C[Si@](CC)(CC(C)C)c1ncc2c(n1)CCC2

- 1: C2-N3-O4-H23 148°; C2-N3-C5-Si6 -146°; N3-C5-Si6-C7 -158°; C5-Si6-C7-C8 69°; C5-Si6-C9-C10 -46°; hydrogen bond O4-H···N18 1.82 Å, 0.00
- 2: C2-N3-O4-H23 -150°; C2-N3-C5-Si6 150°; N3-C5-Si6-C7 -73°; C5-Si6-C7-C8 65°; C5-Si6-C9-C10 39°; hydrogen bond O4-H···N14 1.81 Å, 1.64
- 3: C2-N3-O4-H23 111°; C2-N3-C5-Si6 -55°; N3-C5-Si6-C7 88°; C5-Si6-C7-C8 -177°; C5-Si6-C9-C10 -40°, 2.43
- 4: C2-N3-O4-H23 110°; C2-N3-C5-Si6 -57°; N3-C5-Si6-C7 -36°; C5-Si6-C7-C8 -61°; C5-Si6-C9-C10 -79°, 2.64
- 5: C2-N3-O4-H23 -111°; C2-N3-C5-Si6 64°; N3-C5-Si6-C7 50°; C5-Si6-C7-C8 -85°; C5-Si6-C9-C10 -153°, 3.09

## O=[N+]([O-])c1ccc([C@H]2C=CCC[C@H]2CO)cc1

- 1: O1-N2-C4-C5 -1°; C6-C7-C8-C9 -38°; C12-C13-C14-O15 -177°; C13-C14-O15-H30 176°, 0.00
- 2: O1-N2-C4-C5 177°; C6-C7-C8-C9 -41°; C12-C13-C14-O15 -66°; C13-C14-O15-H30 174°, 1.23
- 3: O1-N2-C4-C5 0°; C6-C7-C8-C9 140°; C12-C13-C14-O15 -63°; C13-C14-O15-H30 -65°, 1.66
- 4: O1-N2-C4-C5 -2°; C6-C7-C8-C9 -30°; C12-C13-C14-O15 -52°; C13-C14-O15-H30 -174°, 1.77
- 5: O1-N2-C4-C5 -1°; C6-C7-C8-C9 -31°; C12-C13-C14-O15 -57°; C13-C14-O15-H30 69°, 2.64

## O=[N+]([O-])c1ccc([C@H]2C=CCC[C@@H]2CO)cc1

- 1: O1-N2-C4-C5 180°; C6-C7-C8-C9 -47°; C12-C13-C14-O15 -65°; C13-C14-O15-H30 175°, 0.00
- 2: O1-N2-C4-C5 -1°; C6-C7-C8-C9 -54°; C12-C13-C14-O15 62°; C13-C14-O15-H30 176°, 0.81
- 3: O1-N2-C4-C5 -2°; C6-C7-C8-C9 -28°; C12-C13-C14-O15 171°; C13-C14-O15-H30 176°, 0.84
- 4: O1-N2-C4-C5 0°; C6-C7-C8-C9 -29°; C12-C13-C14-O15 55°; C13-C14-O15-H30 178°, 1.53
- 5: O1-N2-C4-C5 178°; C6-C7-C8-C9 -31°; C12-C13-C14-O15 53°; C13-C14-O15-H30 64°, 1.58